Geometry and vibrations (calculated, isolated molecules, Å, at the energy minimum)

C#C[C@H](Br)CCCO, C6H9BrO

17
C#C[C@H](Br)CCCO
Br -1.17 0.89 2.03
C -0.47 -1.89 -0.81
H -2.12 -1.43 0.11
H 1.39 -1.98 0.21
C 0.62 3.58 0.05
O -1.76 -1.29 -0.77
C 0.86 0.09 0.15
C 0.48 -1.38 0.26
H 0.97 4.58 -0.05
H -0.08 -1.64 -1.80
C 0.19 2.46 0.17
H 1.62 0.33 0.90
H 0.04 -1.58 1.25
H -1.07 0.88 -0.42
H 1.32 0.27 -0.83
C -0.27 1.09 0.29
H -0.55 -2.97 -0.75

Harmonic vibrations (cm^-1): 48, 100, 116, 134, 198, 233, 316, 333, 363, 400, 481, 518, 607, 650, 663, 820, 876, 914, 982, 1021, 1052, 1112, 1126, 1158, 1229, 1257, 1298, 1329, 1385, 1397, 1405, 1431, 1478, 1484, 1520, 2174, 3021, 3030, 3038, 3076, 3089, 3094, 3145, 3463, 3824
Zero-point energy: 3.744 eV
Entropy at 298.15 K (vibrations below 60 cm^-1 counted as 60): 408.5 J/(mol K)
Rotational constants (GHz): 1.649, 0.996, 0.740

C#C[C@H](Br)CN(C)C, C6H10BrN

18
C#C[C@H](Br)CN(C)C
H -0.09 -0.51 -1.72
N 0.21 -0.65 0.38
H -0.04 -2.68 -0.22
Br -1.18 2.06 -2.48
H -1.68 3.19 2.11
H 0.21 -2.40 1.51
H -1.52 -0.30 -0.71
H 1.98 -1.23 -0.66
H 2.11 -1.09 1.11
C -0.45 -0.08 -0.78
C -1.28 2.69 1.26
H -1.34 -1.99 0.77
C -0.28 1.43 -0.85
H 0.76 1.71 -1.00
C -0.26 -2.00 0.62
C -0.83 2.12 0.30
C 1.66 -0.65 0.22
H 2.03 0.37 0.13

Harmonic vibrations (cm^-1): 24, 86, 127, 153, 205, 242, 255, 266, 371, 403, 412, 456, 550, 654, 658, 723, 863, 879, 1044, 1065, 1071, 1104, 1125, 1169, 1187, 1231, 1309, 1313, 1358, 1404, 1445, 1472, 1494, 1495, 1505, 1510, 1518, 2178, 2940, 2945, 2954, 3083, 3086, 3095, 3122, 3131, 3133, 3465
Zero-point energy: 4.047 eV
Entropy at 298.15 K (vibrations below 60 cm^-1 counted as 60): 413.7 J/(mol K)
Rotational constants (GHz): 2.102, 0.733, 0.617

C#C[C@H](Br)CS(C)(=O)=O, C5H7BrO2S

16
C#C[C@H](Br)CS(C)(=O)=O
S 1.05 0.48 -1.06
C -2.29 0.02 1.43
H -0.55 1.74 0.11
H 1.19 -0.71 1.00
O 2.47 0.62 -1.25
C 0.83 -0.94 -0.00
H -2.97 0.61 1.99
C 0.50 1.87 -0.13
Br -0.56 -3.28 0.78
H 0.64 2.72 -0.79
O 0.19 0.31 -2.19
H 1.11 1.97 0.76
C -1.53 -0.66 0.79
H 1.49 -1.68 -0.45
C -0.60 -1.47 0.02
H -0.96 -1.60 -1.00

Harmonic vibrations (cm^-1): 32, 94, 122, 148, 181, 200, 209, 280, 308, 362, 418, 472, 508, 530, 658, 667, 685, 726, 787, 843, 968, 980, 1005, 1101, 1156, 1171, 1211, 1289, 1356, 1367, 1385, 1448, 1461, 1465, 2176, 3064, 3077, 3127, 3145, 3169, 3187, 3459
Zero-point energy: 3.099 eV
Entropy at 298.15 K (vibrations below 60 cm^-1 counted as 60): 429.0 J/(mol K)
Rotational constants (GHz): 1.752, 0.522, 0.443

C#C[C@H](Br)C[S@](C)=O, C5H7BrOS

15
C#C[C@H](Br)C[S@](C)=O
C 0.31 -0.32 1.38
H -0.27 -1.24 1.47
C -0.18 -0.23 -2.64
C -0.43 1.50 3.15
Br 2.16 -0.88 1.72
O -0.59 -2.15 -0.87
C -0.08 0.66 2.36
H -0.83 0.58 -0.19
C 0.19 0.21 -0.04
H 0.91 1.01 -0.23
H -1.21 0.06 -2.45
H -0.14 -0.91 -3.49
H 0.46 0.63 -2.82
H -0.73 2.23 3.86
S 0.44 -1.14 -1.22

Harmonic vibrations (cm^-1): 46, 80, 102, 128, 209, 223, 230, 315, 375, 402, 403, 488, 615, 659, 669, 698, 728, 882, 946, 962, 1008, 1081, 1109, 1139, 1238, 1258, 1332, 1352, 1436, 1455, 1476, 2178, 3044, 3046, 3106, 3124, 3149, 3162, 3460
Zero-point energy: 2.933 eV
Entropy at 298.15 K (vibrations below 60 cm^-1 counted as 60): 419.7 J/(mol K)
Rotational constants (GHz): 1.666, 0.738, 0.578

C#C[C@H](Br)C[N+](=O)[O-], C4H4BrNO2

12
C#C[C@H](Br)C[N+](=O)[O-]
C -0.45 -0.27 -0.46
H 0.23 0.27 1.50
C 0.40 0.57 0.47
O -1.21 2.25 0.42
Br -0.11 0.26 -2.31
C 0.12 -2.84 -0.10
C -0.15 -1.68 -0.28
N -0.01 2.01 0.40
H -1.50 -0.07 -0.30
H 0.35 -3.87 0.05
O 0.88 2.84 0.38
H 1.45 0.53 0.23

Harmonic vibrations (cm^-1): 45, 72, 119, 132, 248, 313, 400, 440, 498, 597, 653, 668, 676, 741, 941, 976, 1020, 1108, 1195, 1255, 1296, 1379, 1409, 1471, 1624, 2181, 3091, 3133, 3183, 3460
Zero-point energy: 2.128 eV
Entropy at 298.15 K (vibrations below 60 cm^-1 counted as 60): 391.9 J/(mol K)
Rotational constants (GHz): 1.802, 1.058, 0.755

C#C[C@H](Br)C[SiH3], C4H7BrSi

13
C#C[C@H](Br)C[SiH3]
C 0.28 0.80 0.66
H 0.38 0.95 -1.50
C 0.71 -2.21 -1.14
H -1.73 -1.10 1.00
H 0.84 0.32 1.45
Br 2.74 0.99 -0.81
C 0.86 0.41 -0.69
H -2.28 0.81 -0.36
H 0.64 -3.25 -1.31
H -2.08 1.05 2.02
C 0.80 -1.02 -0.95
Si -1.55 0.36 0.84
H 0.39 1.88 0.79

Harmonic vibrations (cm^-1): 64, 122, 132, 166, 217, 229, 403, 495, 539, 596, 655, 660, 676, 768, 828, 937, 943, 962, 969, 1092, 1149, 1202, 1242, 1358, 1456, 2175, 2248, 2258, 2275, 3051, 3099, 3114, 3462
Zero-point energy: 2.451 eV
Entropy at 298.15 K (vibrations below 60 cm^-1 counted as 60): 385.3 J/(mol K)
Rotational constants (GHz): 2.981, 0.937, 0.736